Vibrations, calculated (isolated molecules, harmonic):

**CC[P@H]CN, C3H10NP**

Harmonic vibrations (cm^-1): 40, 107, 212, 239, 268, 315, 356, 641, 668, 700, 804, 841, 875, 928, 996, 1043, 1074, 1085, 1131, 1273, 1285, 1301, 1362, 1415, 1467, 1495, 1505, 1513, 1654, 2386, 2992, 3037, 3045, 3087, 3090, 3107, 3120, 3499, 3587
Zero-point energy: 82.3 kcal/mol
Entropy at 298.15 K (vibrations below 60 cm^-1 counted as 60): 352.4 J/(mol K)
Rotational constants (GHz): 5.638, 2.442, 2.074

**CC[P@H]CO, C3H9OP**

Harmonic vibrations (cm^-1): 52, 147, 183, 245, 285, 303, 404, 638, 670, 723, 784, 827, 953, 996, 1020, 1057, 1091, 1193, 1275, 1288, 1322, 1392, 1417, 1469, 1481, 1506, 1513, 2375, 3023, 3039, 3052, 3099, 3103, 3117, 3121, 3832
Zero-point energy: 74.3 kcal/mol
Entropy at 298.15 K (vibrations below 60 cm^-1 counted as 60): 349.0 J/(mol K)
Rotational constants (GHz): 5.231, 2.670, 2.143

**CC[P@H]C[N+](=O)[O-], C3H8NO2P**

Harmonic vibrations (cm^-1): 41, 87, 122, 164, 213, 280, 333, 472, 584, 665, 696, 716, 757, 815, 842, 930, 983, 998, 1034, 1094, 1211, 1266, 1276, 1294, 1400, 1419, 1449, 1472, 1504, 1518, 1603, 2423, 3042, 3047, 3095, 3105, 3120, 3125, 3181
Zero-point energy: 73.5 kcal/mol
Entropy at 298.15 K (vibrations below 60 cm^-1 counted as 60): 379.0 J/(mol K)
Rotational constants (GHz): 3.162, 1.630, 1.281

**CC[P@H]C[SiH3], C3H11PSi**

Harmonic vibrations (cm^-1): 46, 76, 111, 134, 218, 224, 310, 512, 561, 671, 704, 714, 756, 784, 849, 921, 949, 967, 968, 996, 1046, 1076, 1092, 1122, 1271, 1283, 1417, 1423, 1474, 1508, 1510, 2248, 2250, 2259, 2383, 3030, 3036, 3038, 3082, 3088, 3114, 3117
Zero-point energy: 80.5 kcal/mol
Entropy at 298.15 K (vibrations below 60 cm^-1 counted as 60): 380.7 J/(mol K)
Rotational constants (GHz): 11.811, 1.104, 1.059

**CC[P@H]C[Si](C)(C)C, C6H17PSi**

Harmonic vibrations (cm^-1): 23, 59, 78, 106, 147, 162, 167, 172, 182, 190, 222, 234, 258, 269, 326, 589, 626, 656, 675, 676, 702, 706, 740, 757, 770, 788, 828, 858, 863, 879, 915, 995, 1006, 1083, 1092, 1114, 1272, 1282, 1288, 1289, 1296, 1414, 1419, 1457, 1460, 1460, 1469, 1470, 1471, 1477, 1506, 1512, 2390, 3015, 3026, 3026, 3027, 3035, 3037, 3072, 3082, 3107, 3108, 3110, 3111, 3111, 3112, 3115, 3115
Zero-point energy: 134.5 kcal/mol
Entropy at 298.15 K (vibrations below 60 cm^-1 counted as 60): 482.3 J/(mol K)
Rotational constants (GHz): 2.351, 0.652, 0.627

**CC[P@H]NC(C)=O, C4H10NOP**

Harmonic vibrations (cm^-1): 28, 54, 81, 133, 188, 213, 277, 336, 391, 505, 595, 623, 668, 746, 765, 848, 933, 973, 993, 1014, 1033, 1058, 1097, 1248, 1271, 1286, 1400, 1415, 1446, 1471, 1483, 1496, 1506, 1512, 1759, 2422, 3035, 3040, 3055, 3101, 3113, 3124, 3131, 3165, 3636
Zero-point energy: 88.2 kcal/mol
Entropy at 298.15 K (vibrations below 60 cm^-1 counted as 60): 401.0 J/(mol K)
Rotational constants (GHz): 3.556, 1.281, 1.201